**Enthalpies of isomers of C11H16N4O4, calculated (gas phase, 298.15 K, from a machine-learned potential, ±1.2 kJ/mol)**

isomer	relative enthalpy (kJ/mol)
COc1c(NN)ccc([C@H](C#N)[C@@H](O)OC)c1NO	7.6
COc1c(NN)ccc([C@H](C#N)[C@H](O)OC)c1NO	0.0